Bond dissociation enthalpies, computed (gas phase, 298.15 K, machine-learned potential, ±2 kJ/mol):

O=[N+]([O-])CC=CCc1ccccc1:

bond,radicals formed,bond dissociation enthalpy (kJ/mol)
C-H,O=[N+]([O-])CC=CCc1cc[c]cc1 + [H] (hydrogen atom),473
C-H,O=[N+]([O-])CC=CCc1[c]cccc1 + [H] (hydrogen atom),472
C-H,O=[N+]([O-])CC=CCc1c[c]ccc1 + [H] (hydrogen atom),472
C-H,O=[N+]([O-])C[C]=CCc1ccccc1 + [H] (hydrogen atom),466
C-H,O=[N+]([O-])CC=[C]Cc1ccccc1 + [H] (hydrogen atom),454
C-C,[CH2][N+](=O)[O-] + [CH]=CCc1ccccc1,426
C-C,[CH]=CC[N+](=O)[O-] + [CH2]c1ccccc1 (benzyl radical),378
C-C,[CH2]C=CC[N+](=O)[O-] + [c]1ccccc1 (phenyl radical),371
C-H,O=[N+]([O-])[CH]C=CCc1ccccc1 + [H] (hydrogen atom),350
C-H,O=[N+]([O-])CC=C[CH]c1ccccc1 + [H] (hydrogen atom),329
C-N,O=[N+][O-] + [CH2]C=CCc1ccccc1,196

O=[N+]([O-])CC=CF:

bond,radicals formed,bond dissociation enthalpy (kJ/mol)
C-F,[CH]=CC[N+](=O)[O-] + [F] (fluorine atom),519
C-H,O=[N+]([O-])C[C]=CF + [H] (hydrogen atom),480
C-H,O=[N+]([O-])CC=[C]F + [H] (hydrogen atom),474
C-C,[CH2][N+](=O)[O-] + [CH]=CF,433
C-H,O=[N+]([O-])[CH]C=CF + [H] (hydrogen atom),350
C-N,O=[N+][O-] + [CH2]C=CF,189

O=[N+]([O-])CC=CO:

bond,radicals formed,bond dissociation enthalpy (kJ/mol)
C-H,O=[N+]([O-])C[C]=CO + [H] (hydrogen atom),476
C-O,[CH]=CC[N+](=O)[O-] + [OH] (hydroxyl radical),473
C-H,O=[N+]([O-])CC=[C]O + [H] (hydrogen atom),460
C-C,[CH2][N+](=O)[O-] + [CH]=CO,439
O-H,[O]C=CC[N+](=O)[O-] + [H] (hydrogen atom),366
C-H,O=[N+]([O-])[CH]C=CO + [H] (hydrogen atom),355
C-N,O=[N+][O-] + [CH2]C=CO,199

O=[N+]([O-])c1ccc(C=CCBr)cc1:

bond,radicals formed,bond dissociation enthalpy (kJ/mol)
C-C,O=[N+]([O-])c1cc[c]cc1 + [CH]=CCBr,493
C-H,O=[N+]([O-])c1[c]cc(C=CCBr)cc1 + [H] (hydrogen atom),484
C-H,O=[N+]([O-])c1c[c]c(C=CCBr)cc1 + [H] (hydrogen atom),472
C-H,O=[N+]([O-])c1ccc(C=[C]CBr)cc1 + [H] (hydrogen atom),448
C-H,O=[N+]([O-])c1ccc([C]=CCBr)cc1 + [H] (hydrogen atom),433
C-C,[CH]=Cc1ccc([N+](=O)[O-])cc1 + [CH2]Br,422
C-H,O=[N+]([O-])c1ccc(C=C[CH]Br)cc1 + [H] (hydrogen atom),339
C-N,O=[N+][O-] + BrCC=Cc1cc[c]cc1,309
C-Br,[CH2]C=Cc1ccc([N+](=O)[O-])cc1 + [Br] (bromine atom),214

O=[N+]([O-])c1ccc(CC=CCO)cc1:

bond,radicals formed,bond dissociation enthalpy (kJ/mol)
C-H,O=[N+]([O-])c1[c]cc(CC=CCO)cc1 + [H] (hydrogen atom),483
C-H,O=[N+]([O-])c1c[c]c(CC=CCO)cc1 + [H] (hydrogen atom),474
C-H,O=[N+]([O-])c1ccc(CC=[C]CO)cc1 + [H] (hydrogen atom),460
C-H,O=[N+]([O-])c1ccc(C[C]=CCO)cc1 + [H] (hydrogen atom),454
O-H,[O]CC=CCc1ccc([N+](=O)[O-])cc1 + [H] (hydrogen atom),440
C-C,[CH]=CCc1ccc([N+](=O)[O-])cc1 + [CH2]O,410
C-C,O=[N+]([O-])c1cc[c]cc1 + [CH2]C=CCO,373
C-C,[CH2]c1ccc([N+](=O)[O-])cc1 + [CH]=CCO,370
C-H,O=[N+]([O-])c1ccc([CH]C=CCO)cc1 + [H] (hydrogen atom),341
C-H,O=[N+]([O-])c1ccc(CC=C[CH]O)cc1 + [H] (hydrogen atom),335
C-O,[CH2]C=CCc1ccc([N+](=O)[O-])cc1 + [OH] (hydroxyl radical),331
C-N,O=[N+][O-] + OCC=CCc1cc[c]cc1,310

O=[N+]([O-])c1ccc(CC=CF)cc1:

bond,radicals formed,bond dissociation enthalpy (kJ/mol)
C-F,[CH]=CCc1ccc([N+](=O)[O-])cc1 + [F] (fluorine atom),520
C-H,O=[N+]([O-])c1[c]cc(CC=CF)cc1 + [H] (hydrogen atom),483
C-H,O=[N+]([O-])c1ccc(CC=[C]F)cc1 + [H] (hydrogen atom),475
C-H,O=[N+]([O-])c1c[c]c(CC=CF)cc1 + [H] (hydrogen atom),475
C-H,O=[N+]([O-])c1ccc(C[C]=CF)cc1 + [H] (hydrogen atom),470
C-C,[CH2]c1ccc([N+](=O)[O-])cc1 + [CH]=CF,383
C-C,O=[N+]([O-])c1cc[c]cc1 + [CH2]C=CF,372
C-H,O=[N+]([O-])c1ccc([CH]C=CF)cc1 + [H] (hydrogen atom),344
C-N,O=[N+][O-] + FC=CCc1cc[c]cc1,310

OB(O)CC=CCCl:

bond,radicals formed,bond dissociation enthalpy (kJ/mol)
B-O,[OH] (hydroxyl radical) + O[B]CC=CCCl,629
O-H,[O]B(O)CC=CCCl + [H] (hydrogen atom),480
C-H,OB(O)CC=[C]CCl + [H] (hydrogen atom),458
C-H,OB(O)C[C]=CCCl + [H] (hydrogen atom),451
C-C,[CH]=CCB(O)O + [CH2]Cl,418
C-C,[CH2]B(O)O + [CH]=CCCl,415
C-B,O[B]O + [CH2]C=CCCl,378
C-H,OB(O)CC=C[CH]Cl + [H] (hydrogen atom),354
C-H,OB(O)[CH]C=CCCl + [H] (hydrogen atom),350
C-Cl,[CH2]C=CCB(O)O + [Cl] (chlorine atom),293

OB(O)CC=CS:

bond,radicals formed,bond dissociation enthalpy (kJ/mol)
B-O,[OH] (hydroxyl radical) + O[B]CC=CS,630
O-H,[O]B(O)CC=CS + [H] (hydrogen atom),477
C-H,OB(O)C[C]=CS + [H] (hydrogen atom),447
C-H,OB(O)CC=[C]S + [H] (hydrogen atom),441
C-C,[CH2]B(O)O + [CH]=CS,413
C-B,O[B]O + [CH2]C=CS,370
C-S,[CH]=CCB(O)O + [SH] (sulfanyl radical),366
C-H,OB(O)[CH]C=CS + [H] (hydrogen atom),342
S-H,OB(O)CC=C[S] + [H] (hydrogen atom),326